Bonds broken and formed (computed, isolated molecules, 298.15 K, bond dissociation enthalpies in kJ/mol, ±3 kJ/mol)

C#CC(Cc1cccs1)OC(C)=O + OO → Oc1cccs1 + C#CC(CO)OC(C)=O; broken C-C in C#CC(Cc1cccs1)OC(C)=O 458.9, O-O in OO 209.5; formed C-O in Oc1cccs1 462.6, C-O in C#CC(CO)OC(C)=O 403.1; ΔH 668.4 - 865.7 = -197.3 kJ/mol